Calculated bonds broken and formed (gas phase, 298.15 K, bond dissociation enthalpies in kcal/mol, from a machine-learned potential, ±0.4 kcal/mol):

COCOO + ClCl (chlorine) -> Cl (hydrogen chloride) + OOCOCCl
Broken: H-C in COCOO 97.3, Cl-Cl in ClCl (chlorine) 57.8
Formed: H-Cl in Cl (hydrogen chloride) 103.0, C-Cl in OOCOCCl 83.5
ΔH = 155.1 - 186.5 = -31.4 kcal/mol

COO (methyl hydroperoxide) + [H][H] (hydrogen) -> CO (methanol) + O (water)
Broken: O-O in COO (methyl hydroperoxide) 44.1, H-H in [H][H] (hydrogen) 104.1
Formed: O-H in CO (methanol) 104.7, O-H in O (water) 118.6
ΔH = 148.2 - 223.3 = -75.1 kcal/mol